Computed positions (Å) and forces (eV/Å, ±0.009), one bond to hydrogen stretched or pressed. Atoms in the order of the SMILES, hydrogens last

molecule	bond	relaxed length (Å)	length (Å)	force on H, away from its neighbour (eV/Å)	energy above the relaxed shape (eV)
C=C(C)[C@@H](O)/C=C/C(=O)C(=O)OC	C13–H25	1.088	1.000	3.788	0.152

C=C(C)[C@@H](O)/C=C/C(=O)C(=O)OC

25
positions, forces
C 3.793 -1.781 -0.365 -0.017 -0.007 0.006
C 2.865 -0.834 -0.214 0.003 0.019 -0.006
C 2.838 0.429 -1.021 0.023 -0.014 -0.005
C 1.774 -1.002 0.823 -0.008 0.003 -0.011
O 1.821 0.029 1.797 -0.020 0.006 -0.013
C 0.425 -0.991 0.183 0.012 -0.009 0.007
C -0.540 -0.108 0.453 0.000 0.017 0.017
C -1.831 -0.208 -0.254 0.015 0.032 0.029
O -2.104 -1.047 -1.081 -0.014 -0.029 -0.034
C -2.858 0.871 0.123 -0.021 0.040 0.019
O -2.603 1.785 0.867 -0.008 -0.032 -0.027
O -4.028 0.671 -0.469 0.048 -0.083 -0.003
C -5.020 1.658 -0.155 -1.120 -3.211 1.120
H 4.582 -1.684 -1.097 0.010 0.004 -0.006
H 3.777 -2.681 0.235 0.002 -0.004 0.004
H 3.706 0.490 -1.674 -0.008 0.000 0.011
H 2.822 1.301 -0.369 -0.004 0.008 0.008
H 1.938 0.473 -1.634 -0.011 0.002 -0.008
H 1.908 -1.980 1.299 0.002 -0.011 0.008
H 2.696 0.016 2.188 0.025 -0.002 0.008
H 0.242 -1.761 -0.558 0.000 -0.010 -0.005
H -0.407 0.679 1.179 -0.004 -0.007 -0.009
H -5.197 1.683 0.916 -0.046 -0.066 0.024
H -5.910 1.353 -0.690 -0.033 -0.056 0.029
H -4.713 2.560 -0.459 1.175 3.409 -1.160